Bond strengths (calculated, gas phase, 298.15 K, from a machine-learned potential, ±2 kJ/mol)

**CC(=O)ON1CCC(C(C)C)CC1**

bond	radicals formed	bond dissociation enthalpy (kJ/mol)
C-H	[CH2]C(C)C1CCN(OC(C)=O)CC1 + hydrogen atom ([H])	424.4
C-H	CC(=O)ON1C[CH]C(C(C)C)CC1 + hydrogen atom ([H])	415.4
C-H	[CH2]C(=O)ON1CCC(C(C)C)CC1 + hydrogen atom ([H])	415.0
C-H	CC(=O)ON1CC[C](C(C)C)CC1 + hydrogen atom ([H])	412.2
C-H	C[C](C)C1CCN(OC(C)=O)CC1 + hydrogen atom ([H])	404.7
C-H	CC(=O)ON1[CH]CC(C(C)C)CC1 + hydrogen atom ([H])	397.3
C-C	methyl radical ([CH3]) + CC(C)C1CCN(O[C]=O)CC1	380.9
C-C	C[CH]C1CCN(OC(C)=O)CC1 + methyl radical ([CH3])	365.5
C-C	CC(=O)ON1CC[CH]CC1 + isopropyl radical (C[CH]C)	357.9
C-O	acetyl radical (C[C]=O) + CC(C)C1CCN([O])CC1	275.6
N-O	CC([O])=O + CC(C)C1CC[N]CC1	228.0

**OCC(Br)OC(F)(F)F**

bond	radicals formed	bond dissociation enthalpy (kJ/mol)
C-F	OCC(Br)O[C](F)F + fluorine atom ([F])	531.3
O-H	[O]CC(Br)OC(F)(F)F + hydrogen atom ([H])	449.8
C-H	OC[C](Br)OC(F)(F)F + hydrogen atom ([H])	421.5
C-O	[O]C(Br)CO + F[C](F)F	415.1
C-O	OC[CH]Br + [O]C(F)(F)F	405.1
C-O	hydroxyl radical ([OH]) + [CH2]C(Br)OC(F)(F)F	394.1
C-H	O[CH]C(Br)OC(F)(F)F + hydrogen atom ([H])	393.6
C-C	[CH2]O + FC(F)(F)O[CH]Br	376.1
C-Br	OC[CH]OC(F)(F)F + bromine atom ([Br])	291.6

**FC(F)CC=S**

bond	radicals formed	bond dissociation enthalpy (kJ/mol)
C-F	fluorine atom ([F]) + F[CH]CC=S	500.9
C-H	F[C](F)CC=S + hydrogen atom ([H])	422.7
C-H	FC(F)C[C]=S + hydrogen atom ([H])	380.5
C-C	[CH2]C(F)F + [CH]=S	355.5
C-H	FC(F)[CH]C=S + hydrogen atom ([H])	344.5
C-C	F[CH]F + [CH2]C=S	308.8

**COCOCC(C)C**

bond	radicals formed	bond dissociation enthalpy (kJ/mol)
C-H	[CH2]C(C)COCOC + hydrogen atom ([H])	426.1
C-H	COCOC[C](C)C + hydrogen atom ([H])	409.7
C-H	CO[CH]OCC(C)C + hydrogen atom ([H])	406.6
C-H	[CH2]OCOCC(C)C + hydrogen atom ([H])	405.9
C-H	COCO[CH]C(C)C + hydrogen atom ([H])	402.6
C-C	C[CH]COCOC + methyl radical ([CH3])	375.2
C-O	methoxy radical (C[O]) + [CH2]OCC(C)C	371.6
C-O	[CH2]OC + CC(C)C[O]	371.3
C-C	[CH2]OCOC + isopropyl radical (C[CH]C)	361.2
C-O	COC[O] + [CH2]C(C)C	359.9
C-O	methyl radical ([CH3]) + CC(C)COC[O]	348.8